# Computed proton affinities (isolated molecules, 298.15 K, machine-learned potential, ±1.9 kJ/mol)

## C#CCS(=O)(=O)O

| ion formed | atom | proton affinity (kJ/mol) |
| --- | --- | --- |
| C#CCS(=O)(O)=[OH+] | O | 753.3 |
| C#CCS(=O)(=O)[OH2+] | O | 693.3 |

## O=P(O)(O)OC=CS

| ion formed | atom | proton affinity (kJ/mol) |
| --- | --- | --- |
| OP(O)(=[OH+])OC=CS | O | 858.9 |
| O=P(O)(O)OC=C[SH2+] | S | 780.8 |
| O=P(O)([OH2+])OC=CS | O | 745.1 |
| O=P(O)(O)[OH+]C=CS | O | 712.3 |